Conformers (computed, isolated molecules, atoms numbered as in the SMILES, hydrogens last, machine-learned potential, ±0.1 kcal/mol)

C=C[C@@H](F)O/C=C\C(C)(C)C:

conformer: shape, relative energy (kcal/mol)
1: C1-C2-C3-F4 115°; C2-C3-O5-C6 170°; C3-O5-C6-C7 179°; C6-C7-C8-C9 61°, 0.00
2: C1-C2-C3-F4 -129°; C2-C3-O5-C6 170°; C3-O5-C6-C7 178°; C6-C7-C8-C9 63°, 0.18
3: C1-C2-C3-F4 115°; C2-C3-O5-C6 170°; C3-O5-C6-C7 -180°; C6-C7-C8-C9 9°, 0.79
4: C1-C2-C3-F4 -129°; C2-C3-O5-C6 168°; C3-O5-C6-C7 178°; C6-C7-C8-C9 135°, 0.79
5: C1-C2-C3-F4 6°; C2-C3-O5-C6 167°; C3-O5-C6-C7 176°; C6-C7-C8-C9 -108°, 1.03

C=C[C@@H](F)O/C=C\CC(=O)O:

1: C1-C2-C3-F4 115°; C2-C3-O5-C6 170°; C3-O5-C6-C7 -175°; C6-C7-C8-C9 142°; C7-C8-C9-O10 9°, 0.00
2: C1-C2-C3-F4 115°; C2-C3-O5-C6 170°; C3-O5-C6-C7 170°; C6-C7-C8-C9 -152°; C7-C8-C9-O10 -7°, 0.07
3: C1-C2-C3-F4 7°; C2-C3-O5-C6 167°; C3-O5-C6-C7 166°; C6-C7-C8-C9 -146°; C7-C8-C9-O10 -9°, 0.28
4: C1-C2-C3-F4 115°; C2-C3-O5-C6 171°; C3-O5-C6-C7 -172°; C6-C7-C8-C9 124°; C7-C8-C9-O10 -126°, 0.76